## Interaction energies, calculated (gas phase, molecules kept rigid in the shapes that they have in contact, zero with the same shapes far apart, from a machine-learned potential, ±0.4 kJ/mol)

### C#CC(=C)C=C and acetonitrile, CC#N, C···C

{"distance_angstrom": 2.94, "energy_kj_per_mol": -10.2}
{"distance_angstrom": 3.14, "energy_kj_per_mol": -16.4}
{"distance_angstrom": 3.34, "energy_kj_per_mol": -17.9}
{"distance_angstrom": 3.54, "energy_kj_per_mol": -17.0}
{"distance_angstrom": 3.74, "energy_kj_per_mol": -15.3}
{"distance_angstrom": 4.04, "energy_kj_per_mol": -12.3}
{"distance_angstrom": 4.34, "energy_kj_per_mol": -9.6}
{"distance_angstrom": 4.84, "energy_kj_per_mol": -6.3}
{"distance_angstrom": 5.34, "energy_kj_per_mol": -4.2}
{"distance_angstrom": 6.34, "energy_kj_per_mol": -2.1}
{"distance_angstrom": 7.34, "energy_kj_per_mol": -1.1}
{"distance_angstrom": 9.34, "energy_kj_per_mol": -0.4}

### CC[C@@H](S)Cl and methane, C, S···C

{"distance_angstrom": 3.61, "energy_kj_per_mol": -3.5}
{"distance_angstrom": 3.81, "energy_kj_per_mol": -6.2}
{"distance_angstrom": 4.01, "energy_kj_per_mol": -6.8}
{"distance_angstrom": 4.21, "energy_kj_per_mol": -6.4}
{"distance_angstrom": 4.41, "energy_kj_per_mol": -5.6}
{"distance_angstrom": 4.71, "energy_kj_per_mol": -4.3}
{"distance_angstrom": 5.01, "energy_kj_per_mol": -3.2}
{"distance_angstrom": 5.51, "energy_kj_per_mol": -1.9}
{"distance_angstrom": 6.01, "energy_kj_per_mol": -1.1}
{"distance_angstrom": 7.01, "energy_kj_per_mol": -0.5}
{"distance_angstrom": 8.01, "energy_kj_per_mol": -0.2}
{"distance_angstrom": 10.01, "energy_kj_per_mol": -0.1}

### COC(=O)[SiH2]C and thiophene, c1ccsc1, Si···S

{"distance_angstrom": 3.57, "energy_kj_per_mol": -12.0}
{"distance_angstrom": 3.77, "energy_kj_per_mol": -18.1}
{"distance_angstrom": 3.97, "energy_kj_per_mol": -19.6}
{"distance_angstrom": 4.17, "energy_kj_per_mol": -18.8}
{"distance_angstrom": 4.37, "energy_kj_per_mol": -16.8}
{"distance_angstrom": 4.67, "energy_kj_per_mol": -13.4}
{"distance_angstrom": 4.97, "energy_kj_per_mol": -10.3}
{"distance_angstrom": 5.47, "energy_kj_per_mol": -6.5}
{"distance_angstrom": 5.97, "energy_kj_per_mol": -4.0}
{"distance_angstrom": 6.97, "energy_kj_per_mol": -1.7}
{"distance_angstrom": 7.97, "energy_kj_per_mol": -0.8}
{"distance_angstrom": 9.97, "energy_kj_per_mol": -0.2}

### N/C=C/C(F)F and chloromethane, CCl, N···Cl

{"distance_angstrom": 3.04, "energy_kj_per_mol": -10.6}
{"distance_angstrom": 3.24, "energy_kj_per_mol": -18.3}
{"distance_angstrom": 3.44, "energy_kj_per_mol": -20.1}
{"distance_angstrom": 3.64, "energy_kj_per_mol": -19.1}
{"distance_angstrom": 3.84, "energy_kj_per_mol": -16.9}
{"distance_angstrom": 4.14, "energy_kj_per_mol": -13.3}
{"distance_angstrom": 4.44, "energy_kj_per_mol": -10.1}
{"distance_angstrom": 4.94, "energy_kj_per_mol": -6.4}
{"distance_angstrom": 5.44, "energy_kj_per_mol": -4.1}
{"distance_angstrom": 6.44, "energy_kj_per_mol": -1.9}
{"distance_angstrom": 7.44, "energy_kj_per_mol": -1.0}
{"distance_angstrom": 9.44, "energy_kj_per_mol": -0.4}

### CN(C)CC=S and acetaldehyde, CC=O, S···C

{"distance_angstrom": 3.17, "energy_kj_per_mol": -12.3}
{"distance_angstrom": 3.37, "energy_kj_per_mol": -16.3}
{"distance_angstrom": 3.57, "energy_kj_per_mol": -17.2}
{"distance_angstrom": 3.77, "energy_kj_per_mol": -16.6}
{"distance_angstrom": 3.97, "energy_kj_per_mol": -15.1}
{"distance_angstrom": 4.27, "energy_kj_per_mol": -12.5}
{"distance_angstrom": 4.57, "energy_kj_per_mol": -10.1}
{"distance_angstrom": 5.07, "energy_kj_per_mol": -6.9}
{"distance_angstrom": 5.57, "energy_kj_per_mol": -4.7}
{"distance_angstrom": 6.57, "energy_kj_per_mol": -2.3}
{"distance_angstrom": 7.57, "energy_kj_per_mol": -1.3}
{"distance_angstrom": 9.57, "energy_kj_per_mol": -0.6}

### C=CCOC#N and pyridine, c1ccncc1, C···C

{"distance_angstrom": 2.97, "energy_kj_per_mol": -15.7}
{"distance_angstrom": 3.17, "energy_kj_per_mol": -25.4}
{"distance_angstrom": 3.37, "energy_kj_per_mol": -27.7}
{"distance_angstrom": 3.57, "energy_kj_per_mol": -26.4}
{"distance_angstrom": 3.77, "energy_kj_per_mol": -23.7}
{"distance_angstrom": 4.07, "energy_kj_per_mol": -19.1}
{"distance_angstrom": 4.37, "energy_kj_per_mol": -15.0}
{"distance_angstrom": 4.87, "energy_kj_per_mol": -9.9}
{"distance_angstrom": 5.37, "energy_kj_per_mol": -6.7}
{"distance_angstrom": 6.37, "energy_kj_per_mol": -3.4}
{"distance_angstrom": 7.37, "energy_kj_per_mol": -2.0}
{"distance_angstrom": 9.37, "energy_kj_per_mol": -0.9}